## Conformers (computed, gas phase, atoms numbered as in the SMILES, hydrogens last, ±0.4 kJ/mol)

### CC(=O)[C@H]1[C@H](C)[C@](S)(Br)[C@H]1N(C)CN

conformer	shape	energy above the lowest (kJ/mol)
1	C1-C2-C4-C5 -179°; C5-C7-S8-H23 -70°; C7-C10-N11-C12 -90°; C10-N11-C13-N14 146°; N11-C13-N14-H30 167°	0.00
2	C1-C2-C4-C5 -173°; C5-C7-S8-H23 -74°; C7-C10-N11-C12 48°; C10-N11-C13-N14 -65°; N11-C13-N14-H30 163°	1.58
3	C1-C2-C4-C5 -5°; C5-C7-S8-H23 64°; C7-C10-N11-C12 -88°; C10-N11-C13-N14 54°; N11-C13-N14-H30 -96°; hydrogen bond N14-H···O3 2.15 Å	4.20
4	C1-C2-C4-C5 -57°; C5-C7-S8-H23 105°; C7-C10-N11-C12 -73°; C10-N11-C13-N14 57°; N11-C13-N14-H30 -68°	4.74
5	C1-C2-C4-C5 167°; C5-C7-S8-H23 56°; C7-C10-N11-C12 153°; C10-N11-C13-N14 159°; N11-C13-N14-H30 -58°	5.46

### CC(=O)[C@H]1[C@H](C)[C@@](S)(Br)[C@@H]1N(C)CN

conformer	shape	energy above the lowest (kJ/mol)
1	C1-C2-C4-C5 81°; C5-C7-S8-H23 73°; C7-C10-N11-C12 73°; C10-N11-C13-N14 -65°; N11-C13-N14-H30 -153°; hydrogen bond N14-H···O3 2.20 Å	0.00
2	C1-C2-C4-C5 -34°; C5-C7-S8-H23 -113°; C7-C10-N11-C12 81°; C10-N11-C13-N14 -56°; N11-C13-N14-H30 -99°	0.62
3	C1-C2-C4-C5 95°; C5-C7-S8-H23 72°; C7-C10-N11-C12 -163°; C10-N11-C13-N14 60°; N11-C13-N14-H30 -68°	2.16
4	C1-C2-C4-C5 94°; C5-C7-S8-H23 -108°; C7-C10-N11-C12 -158°; C10-N11-C13-N14 -167°; N11-C13-N14-H30 77°	5.54
5	C1-C2-C4-C5 136°; C5-C7-S8-H23 -116°; C7-C10-N11-C12 81°; C10-N11-C13-N14 -56°; N11-C13-N14-H30 169°	8.81

### CC(=O)[C@H]1[C@@H](C)[C@](S)(Br)[C@H]1N(C)CN

conformer	shape	energy above the lowest (kJ/mol)
1	C1-C2-C4-C5 121°; C5-C7-S8-H23 64°; C7-C10-N11-C12 168°; C10-N11-C13-N14 -60°; N11-C13-N14-H30 -133°	0.00
2	C1-C2-C4-C5 120°; C5-C7-S8-H23 62°; C7-C10-N11-C12 167°; C10-N11-C13-N14 162°; N11-C13-N14-H30 -55°	1.61
3	C1-C2-C4-C5 88°; C5-C7-S8-H23 97°; C7-C10-N11-C12 -72°; C10-N11-C13-N14 -159°; N11-C13-N14-H30 -172°	3.85
4	C1-C2-C4-C5 -128°; C5-C7-S8-H23 -68°; C7-C10-N11-C12 175°; C10-N11-C13-N14 171°; N11-C13-N14-H30 167°	6.74
5	C1-C2-C4-C5 -84°; C5-C7-S8-H23 110°; C7-C10-N11-C12 167°; C10-N11-C13-N14 -60°; N11-C13-N14-H30 70°	7.20

### C=CO[C@H](/C=C/[SiH3])C(=O)O

conformer	shape	energy above the lowest (kJ/mol)
1	C1-C2-O3-C4 -1°; C2-O3-C4-C5 -170°; O3-C4-C5-C6 -3°; O3-C4-C8-O9 -153°; C4-C8-O10-H20 178°	0.00
2	C1-C2-O3-C4 9°; C2-O3-C4-C5 -86°; O3-C4-C5-C6 1°; O3-C4-C8-O9 -177°; C4-C8-O10-H20 -2°	1.04
3	C1-C2-O3-C4 0°; C2-O3-C4-C5 -172°; O3-C4-C5-C6 139°; O3-C4-C8-O9 -143°; C4-C8-O10-H20 178°	1.85
4	C1-C2-O3-C4 -7°; C2-O3-C4-C5 -164°; O3-C4-C5-C6 2°; O3-C4-C8-O9 -158°; C4-C8-O10-H20 -5°	2.26
5	C1-C2-O3-C4 -1°; C2-O3-C4-C5 -169°; O3-C4-C5-C6 -156°; O3-C4-C8-O9 -152°; C4-C8-O10-H20 178°	3.83